Conformers (computed, isolated molecules, atoms numbered as in the SMILES, hydrogens last, from a machine-learned potential, ±0.1 kcal/mol)

COc1ccc(/C=C/C=C/C=C/SC)cc1:

conformer	shape	relative energy (kcal/mol)
1	C1-O2-C3-C4 -180°; C5-C6-C7-C8 -4°; C7-C8-C9-C10 180°; C9-C10-C11-C12 -180°; C11-C12-S13-C14 -150°	0.00
2	C1-O2-C3-C4 0°; C5-C6-C7-C8 -177°; C7-C8-C9-C10 -179°; C9-C10-C11-C12 -180°; C11-C12-S13-C14 -150°	0.00
3	C1-O2-C3-C4 1°; C5-C6-C7-C8 1°; C7-C8-C9-C10 -180°; C9-C10-C11-C12 -180°; C11-C12-S13-C14 151°	0.20

COc1ccc(/C=C/C=C/C=C\[N+](=O)[O-])cc1:

conformer	shape	relative energy (kcal/mol)
1	C1-O2-C3-C4 179°; C5-C6-C7-C8 -2°; C7-C8-C9-C10 -180°; C9-C10-C11-C12 180°; C11-C12-N13-O14 0°	0.00
2	C1-O2-C3-C4 1°; C5-C6-C7-C8 -2°; C7-C8-C9-C10 -180°; C9-C10-C11-C12 -180°; C11-C12-N13-O14 180°	0.13
3	C1-O2-C3-C4 0°; C5-C6-C7-C8 175°; C7-C8-C9-C10 -17°; C9-C10-C11-C12 -179°; C11-C12-N13-O14 -179°	3.15

COc1ccc(/C=C/C=C\C=C/[N+](=O)[O-])cc1:

conformer	shape	relative energy (kcal/mol)
1	C1-O2-C3-C4 -180°; C5-C6-C7-C8 -2°; C7-C8-C9-C10 180°; C9-C10-C11-C12 -180°; C11-C12-N13-O14 0°	0.00
2	C1-O2-C3-C4 0°; C5-C6-C7-C8 14°; C7-C8-C9-C10 -178°; C9-C10-C11-C12 180°; C11-C12-N13-O14 -177°	0.34
3	C1-O2-C3-C4 0°; C5-C6-C7-C8 -170°; C7-C8-C9-C10 38°; C9-C10-C11-C12 -168°; C11-C12-N13-O14 -176°	2.83
4	C1-O2-C3-C4 1°; C5-C6-C7-C8 -15°; C7-C8-C9-C10 -37°; C9-C10-C11-C12 167°; C11-C12-N13-O14 180°	3.07

COc1ccc(/C=C/C=C/C=C/[SiH3])cc1:

conformer	shape	relative energy (kcal/mol)
1	C1-O2-C3-C4 -179°; C5-C6-C7-C8 1°; C7-C8-C9-C10 -180°; C9-C10-C11-C12 -180°	0.00
2	C1-O2-C3-C4 0°; C5-C6-C7-C8 -4°; C7-C8-C9-C10 179°; C9-C10-C11-C12 179°	0.20